# Geometry (computed, isolated molecules, Å, at the energy minimum)

18
C7H6F3NO
H 2.3414 1.0883 1.0034
F -1.1435 -1.5712 -1.1805
C 1.0256 -0.6322 -1.3121
C -1.8024 -0.0646 2.7200
F -0.8906 0.1286 -2.4757
H 1.3735 -1.5336 -0.8133
O 2.3124 0.4721 0.2655
C 0.7572 1.8066 -0.9043
F -0.0538 -1.7812 -3.0222
C -0.0069 0.2785 0.7852
H -1.3425 -0.5208 3.5938
C -0.2816 -0.9562 -1.9935
N 0.6232 2.8540 -1.3739
H -2.2397 0.8868 3.0147
H -2.5990 -0.7173 2.3692
C 0.9959 0.4865 -0.2637
C -0.8138 0.1314 1.6675
H 1.7446 -0.3559 -2.0801

Structure: CC#C[C@](O)(C#N)CC(F)(F)F

27
C12H9F3O3
C -1.4952 -0.5689 -0.4097
C 2.0288 2.4896 -0.5346
O -0.0976 1.2126 -2.8484
H 2.8783 2.0984 -2.4396
H 1.4761 3.1830 -2.4772
C 0.3471 -1.5803 0.7597
O 1.3812 1.8786 0.2791
H 2.7617 3.2512 -0.2238
C 0.5004 -1.3701 -1.7384
F -2.9928 0.5512 3.2952
H -3.1168 0.1189 0.8168
C -0.3016 -1.3774 1.9695
C -2.1495 -0.3618 0.7971
C -1.5493 -0.7654 1.9844
C -2.2817 -0.5819 3.2793
C 1.5107 -0.2607 -1.8810
F -3.1486 -1.5829 3.5020
H 1.0436 -2.3123 -1.7438
C 0.9755 1.1149 -2.3033
F -1.4527 -0.5485 4.3272
C -0.2452 -1.1832 -0.4372
H 0.1625 -1.6831 2.8954
O 2.6968 -0.3878 -1.6814
H -0.1936 -1.3332 -2.5761
H 1.3254 -2.0424 0.7454
C 1.8866 2.2814 -2.0224
H -1.9497 -0.2401 -1.3341

Structure: O=CCC(=O)C(=O)Cc1ccc(C(F)(F)F)cc1